Relaxed molecules: calculated positions (Å); atoms in the order of the SMILES, hydrogens last

CC(=O)NCCOS(C)(=O)=O:

C1: at (2.985, -0.142, 0.032)
C2: at (1.988, 0.852, -0.500)
O3: at (2.041, 2.044, -0.253)
N4: at (0.991, 0.323, -1.270)
C5: at (-0.161, 1.138, -1.584)
C6: at (-1.073, 1.344, -0.393)
O7: at (-1.799, 0.125, -0.064)
S8: at (-1.080, -0.996, 0.782)
C9: at (-2.497, -1.653, 1.578)
O10: at (-0.209, -0.392, 1.736)
O11: at (-0.555, -1.989, -0.102)
H12: at (3.063, -1.026, -0.596)
H13: at (2.651, -0.447, 1.023)
H14: at (3.953, 0.341, 0.122)
H15: at (0.870, -0.676, -1.260)
H16: at (-0.712, 0.672, -2.398)
H17: at (0.191, 2.116, -1.909)
H18: at (-1.859, 2.058, -0.620)
H19: at (-0.510, 1.669, 0.479)
H20: at (-2.913, -0.891, 2.230)
H21: at (-3.208, -1.959, 0.818)
H22: at (-2.155, -2.511, 2.150)

Double bonds: C2=O3, S8=O10, S8=O11

OCCC(O)(O)[SiH3]:

O1: at (1.877, 1.405, 0.684)
C2: at (1.256, 0.334, 1.408)
C3: at (-0.167, 0.190, 0.908)
C4: at (-0.261, -0.230, -0.556)
O5: at (0.253, 0.746, -1.428)
O6: at (0.496, -1.439, -0.658)
Si7: at (-2.052, -0.546, -1.120)
H8: at (2.813, 1.405, 0.881)
H9: at (1.250, 0.562, 2.476)
H10: at (1.799, -0.596, 1.243)
H11: at (-0.665, -0.562, 1.523)
H12: at (-0.699, 1.134, 1.035)
H13: at (1.023, 1.142, -0.995)
H14: at (0.588, -1.626, -1.596)
H15: at (-2.004, -1.052, -2.506)
H16: at (-2.847, 0.695, -1.056)
H17: at (-2.660, -1.565, -0.242)